Enthalpies of isomers, calculated (isolated molecules, 298.15 K)

C10H14N2O2S (±3 kJ/mol)

| isomer | ΔH relative to the lowest isomer listed (kJ/mol) |
| --- | --- |
| O=C(O)[C@@H]1CSCC[C@H]1Cc1cc[nH]n1 | 0 |
| CC(=O)CCNC(=O)[C@@H](N)c1cccs1 | 12 |
| O=C(OC1CCCCCC1)c1ncns1 | 29 |
| C[S@@](=O)[C@H](N)C(=O)NCc1ccccc1 | 48 |
| O=S(=O)(c1ncccn1)C1CCCCC1 | 95 |
| Nc1cccc(S(=O)(=O)NCC2CC2)c1 | 139 |
| O=S(=O)(c1ccnnc1)C1CCCCC1 | 174 |
| C#CN1CC[C@@H]2CN(C(=O)OC)CS[C@@H]21 | 223 |

C9H12OS (±0.9 kJ/mol)

| isomer | ΔH relative to the lowest isomer listed (kJ/mol) |
| --- | --- |
| CS\C=C/C=C/C=C/[C@@H]1CO1 | 0 |
| CS/C=C/C=C\C=C\[C@@H]1CO1 | 7 |
| CS\C=C/C=C/C=C\[C@@H]1CO1 | 7 |
| CS/C=C/C=C/C=C\[C@@H]1CO1 | 7 |

C2H6N2O2 (±1.2 kJ/mol)

| isomer | ΔH relative to the lowest isomer listed (kJ/mol) |
| --- | --- |
| NCNC(=O)O | 0 |
| NC(=O)NCO | 7 |
| NC(N)C(=O)O | 35 |
| CN(N)C(=O)O | 106 |
| NNCC(=O)O | 137 |
| CONC(N)=O | 191 |

C7H7ClFNO2S (±2 kJ/mol)

| isomer | ΔH relative to the lowest isomer listed (kJ/mol) |
| --- | --- |
| O=S(=O)(NCF)c1cccc(Cl)c1 | 0 |
| O=S(=O)(NCCl)c1cccc(F)c1 | 7 |

C7H12F3N (±0.9 kJ/mol)

| isomer | ΔH relative to the lowest isomer listed (kJ/mol) |
| --- | --- |
| NC[C@@H]1CC[C@H](C(F)(F)F)C1 | 0 |
| NC[C@@H]1CC[C@@H](C(F)(F)F)C1 | 1 |

C12H10O (±2 kJ/mol)

| isomer | ΔH relative to the lowest isomer listed (kJ/mol) |
| --- | --- |
| CC(=O)c1ccc2ccccc2c1 | 0 |
| Cc1cccc2ccc(C=O)cc12 | 13 |
| Cc1ccc2cccc(C=O)c2c1 | 19 |
| C(=C\c1ccco1)/c1ccccc1 | 131 |
| CC#Cc1cccc(/C=C/C=O)c1 | 241 |

C16H18N4S (±1.3 kJ/mol)

| isomer | ΔH relative to the lowest isomer listed (kJ/mol) |
| --- | --- |
| C(=N\c1ccc2nncnc2c1)/[C@@H]1C[C@@H]2CCCC[C@@H]2S1 | 0 |
| C(=N/c1ccc2nncnc2c1)/[C@@H]1C[C@@H]2CCCC[C@H]2S1 | 2 |
| C(=N/c1ccc2nncnc2c1)/[C@@H]1C[C@@H]2CCCC[C@@H]2S1 | 5 |
| C(=N/c1ccc2nncnc2c1)/[C@@H]1C[C@H]2CCCC[C@H]2S1 | 7 |

C6H10N2O3 (±2 kJ/mol)

| isomer | ΔH relative to the lowest isomer listed (kJ/mol) |
| --- | --- |
| N[C@@H]1CCN(C(=O)O)C(=O)C1 | 0 |
| NC[C@@H]1COC(=O)[C@H]1C(N)=O | 42 |
| CC(=O)N[C@@H](O)[C@H](O)CC#N | 90 |
| CC(=O)N/C=N\C(=O)CCO | 93 |
| CC(=O)NCC(=O)C(=O)CN | 130 |
| COC(=O)[C@@H]1C(=O)N[C@H]1CN | 149 |
| COC(=O)[C@@](N)(C#N)CCO | 167 |
| C=C(CN)CO/C=C/[N+](=O)[O-] | 547 |